Computed effects of one substituent (isolated molecules, 298.15 K, machine-learned potential, ±0.6 kcal/mol)

**Bond dissociation enthalpy**

{"substituent": "carboxy", "molecule": "O=C(NC(C(=O)O)C1CC1)c1ccccc1", "product": "O=C(NC(C(=O)O)C1CC1)c1cc[c]cc1 + [H]", "bond_dissociation_enthalpy_kcal_per_mol": 113.2}
{"substituent": "acetoxy", "molecule": "CC(=O)OC(NC(=O)c1ccccc1)C1CC1", "product": "CC(=O)OC(NC(=O)c1cc[c]cc1)C1CC1 + [H]", "bond_dissociation_enthalpy_kcal_per_mol": 112.6}
{"substituent": "amino", "molecule": "NC(NC(=O)c1ccccc1)C1CC1", "product": "NC(NC(=O)c1cc[c]cc1)C1CC1 + [H]", "bond_dissociation_enthalpy_kcal_per_mol": 112.8}
{"substituent": "methyl", "molecule": "CC(NC(=O)c1ccccc1)C1CC1", "product": "CC(NC(=O)c1cc[c]cc1)C1CC1 + [H]", "bond_dissociation_enthalpy_kcal_per_mol": 112.8}
{"substituent": "methylsulfonyl", "molecule": "CS(=O)(=O)C(NC(=O)c1ccccc1)C1CC1", "product": "CS(=O)(=O)C(NC(=O)c1cc[c]cc1)C1CC1 + [H]", "bond_dissociation_enthalpy_kcal_per_mol": 113.0}
{"substituent": "ethyl", "molecule": "CCC(NC(=O)c1ccccc1)C1CC1", "product": "CCC(NC(=O)c1cc[c]cc1)C1CC1 + [H]", "bond_dissociation_enthalpy_kcal_per_mol": 112.8}
{"substituent": "dimethylamino", "molecule": "CN(C)C(NC(=O)c1ccccc1)C1CC1", "product": "CN(C)C(NC(=O)c1cc[c]cc1)C1CC1 + [H]", "bond_dissociation_enthalpy_kcal_per_mol": 112.8}
{"substituent": "bromo", "molecule": "O=C(NC(Br)C1CC1)c1ccccc1", "product": "O=C(NC(Br)C1CC1)c1cc[c]cc1 + [H]", "bond_dissociation_enthalpy_kcal_per_mol": 112.8}
{"substituent": "isopropyl", "molecule": "CC(C)C(NC(=O)c1ccccc1)C1CC1", "product": "CC(C)C(NC(=O)c1cc[c]cc1)C1CC1 + [H]", "bond_dissociation_enthalpy_kcal_per_mol": 112.8}
{"substituent": "ethynyl", "molecule": "C#CC(NC(=O)c1ccccc1)C1CC1", "product": "C#CC(NC(=O)c1cc[c]cc1)C1CC1 + [H]", "bond_dissociation_enthalpy_kcal_per_mol": 112.8}
{"substituent": "methylthio", "molecule": "CSC(NC(=O)c1ccccc1)C1CC1", "product": "CSC(NC(=O)c1cc[c]cc1)C1CC1 + [H]", "bond_dissociation_enthalpy_kcal_per_mol": 112.8}
{"substituent": "methoxycarbonyl", "molecule": "COC(=O)C(NC(=O)c1ccccc1)C1CC1", "product": "COC(=O)C(NC(=O)c1cc[c]cc1)C1CC1 + [H]", "bond_dissociation_enthalpy_kcal_per_mol": 112.9}
{"substituent": "acetamido", "molecule": "CC(=O)NC(NC(=O)c1ccccc1)C1CC1", "product": "CC(=O)NC(NC(=O)c1cc[c]cc1)C1CC1 + [H]", "bond_dissociation_enthalpy_kcal_per_mol": 112.9}
{"substituent": "trifluoromethyl", "molecule": "O=C(NC(C1CC1)C(F)(F)F)c1ccccc1", "product": "O=C(NC(C1CC1)C(F)(F)F)c1cc[c]cc1 + [H]", "bond_dissociation_enthalpy_kcal_per_mol": 112.9}
{"substituent": "cyano", "molecule": "N#CC(NC(=O)c1ccccc1)C1CC1", "product": "N#CC(NC(=O)c1cc[c]cc1)C1CC1 + [H]", "bond_dissociation_enthalpy_kcal_per_mol": 113.0}
{"substituent": "H", "molecule": "O=C(NCC1CC1)c1ccccc1", "product": "O=C(NCC1CC1)c1cc[c]cc1 + [H]", "bond_dissociation_enthalpy_kcal_per_mol": 112.8}
{"substituent": "vinyl", "molecule": "C=CC(NC(=O)c1ccccc1)C1CC1", "product": "C=CC(NC(=O)c1cc[c]cc1)C1CC1 + [H]", "bond_dissociation_enthalpy_kcal_per_mol": 113.3}
{"substituent": "hydroxy", "molecule": "O=C(NC(O)C1CC1)c1ccccc1", "product": "O=C(NC(O)C1CC1)c1cc[c]cc1 + [H]", "bond_dissociation_enthalpy_kcal_per_mol": 112.9}
{"substituent": "aminomethyl", "molecule": "NCC(NC(=O)c1ccccc1)C1CC1", "product": "NCC(NC(=O)c1cc[c]cc1)C1CC1 + [H]", "bond_dissociation_enthalpy_kcal_per_mol": 112.8}
{"substituent": "fluoro", "molecule": "O=C(NC(F)C1CC1)c1ccccc1", "product": "O=C(NC(F)C1CC1)c1cc[c]cc1 + [H]", "bond_dissociation_enthalpy_kcal_per_mol": 112.9}

{"substituent": "nitrosooxy", "molecule": "CC(C)Cc1cccc(ON=O)c1", "product": "CC(C)Cc1[c]ccc(ON=O)c1 + [H]", "bond_dissociation_enthalpy_kcal_per_mol": 113.2}
{"substituent": "formyl", "molecule": "CC(C)Cc1cccc(C=O)c1", "product": "CC(C)Cc1[c]ccc(C=O)c1 + [H]", "bond_dissociation_enthalpy_kcal_per_mol": 112.6}
{"substituent": "isopropenyl", "molecule": "C=C(C)c1cccc(CC(C)C)c1", "product": "C=C(C)c1cc[c]c(CC(C)C)c1 + [H]", "bond_dissociation_enthalpy_kcal_per_mol": 112.8}
{"substituent": "propynyl", "molecule": "CC#Cc1cccc(CC(C)C)c1", "product": "CC#Cc1cc[c]c(CC(C)C)c1 + [H]", "bond_dissociation_enthalpy_kcal_per_mol": 112.7}
{"substituent": "azido", "molecule": "CC(C)Cc1cccc(N=[N+]=[N-])c1", "product": "CC(C)Cc1[c]ccc(N=[N+]=[N-])c1 + [H]", "bond_dissociation_enthalpy_kcal_per_mol": 113.3}
{"substituent": "methylsulfonyloxy", "molecule": "CC(C)Cc1cccc(OS(C)(=O)=O)c1", "product": "CC(C)Cc1[c]ccc(OS(C)(=O)=O)c1 + [H]", "bond_dissociation_enthalpy_kcal_per_mol": 113.4}
{"substituent": "H", "molecule": "CC(C)Cc1ccccc1", "product": "CC(C)Cc1[c]cccc1 + [H]", "bond_dissociation_enthalpy_kcal_per_mol": 112.4}
{"substituent": "azidocarbonyl", "molecule": "CC(C)Cc1cccc(C(=O)N=[N+]=[N-])c1", "product": "CC(C)Cc1[c]ccc(C(=O)N=[N+]=[N-])c1 + [H]", "bond_dissociation_enthalpy_kcal_per_mol": 112.6}

**Proton affinity**

{"substituent": "isopropyl", "molecule": "CC(C)CNCCl", "product": "CC(C)C[NH2+]CCl", "proton_affinity_kcal_per_mol": 213.7}
{"substituent": "methoxy", "molecule": "COCNCCl", "product": "COC[NH2+]CCl", "proton_affinity_kcal_per_mol": 208.5}
{"substituent": "formyl", "molecule": "O=CCNCCl", "product": "O=CC[NH2+]CCl", "proton_affinity_kcal_per_mol": 206.7}
{"substituent": "methylsulfonyl", "molecule": "CS(=O)(=O)CNCCl", "product": "CS(=O)(=O)C[NH2+]CCl", "proton_affinity_kcal_per_mol": 202.4}
{"substituent": "acetamido", "molecule": "CC(=O)NCNCCl", "product": "CC(=O)NC[NH2+]CCl", "proton_affinity_kcal_per_mol": 214.9}
{"substituent": "carboxy", "molecule": "O=C(O)CNCCl", "product": "O=C(O)C[NH2+]CCl", "proton_affinity_kcal_per_mol": 207.4}
{"substituent": "carbamoyl", "molecule": "NC(=O)CNCCl", "product": "NC(=O)C[NH2+]CCl", "proton_affinity_kcal_per_mol": 214.0}
{"substituent": "nitro", "molecule": "O=[N+]([O-])CNCCl", "product": "O=[N+]([O-])C[NH2+]CCl", "proton_affinity_kcal_per_mol": 192.9}
{"substituent": "tert-butyl", "molecule": "CC(C)(C)CNCCl", "product": "CC(C)(C)C[NH2+]CCl", "proton_affinity_kcal_per_mol": 215.0}
{"substituent": "acetyl", "molecule": "CC(=O)CNCCl", "product": "CC(=O)C[NH2+]CCl", "proton_affinity_kcal_per_mol": 211.4}
{"substituent": "mercapto", "molecule": "SCNCCl", "product": "SC[NH2+]CCl", "proton_affinity_kcal_per_mol": 206.0}
{"substituent": "trifluoromethyl", "molecule": "FC(F)(F)CNCCl", "product": "FC(F)(F)C[NH2+]CCl", "proton_affinity_kcal_per_mol": 198.1}
{"substituent": "benzyl", "molecule": "ClCNCCc1ccccc1", "product": "ClC[NH2+]CCc1ccccc1", "proton_affinity_kcal_per_mol": 216.5}
{"substituent": "methyl", "molecule": "CCNCCl", "product": "CC[NH2+]CCl", "proton_affinity_kcal_per_mol": 211.4}
{"substituent": "amino", "molecule": "NCNCCl", "product": "NC[NH2+]CCl", "proton_affinity_kcal_per_mol": 212.8}
{"substituent": "cyano", "molecule": "N#CCNCCl", "product": "N#CC[NH2+]CCl", "proton_affinity_kcal_per_mol": 194.7}
{"substituent": "acetoxy", "molecule": "CC(=O)OCNCCl", "product": "CC(=O)OC[NH2+]CCl", "proton_affinity_kcal_per_mol": 207.3}
{"substituent": "hydroxymethyl", "molecule": "OCCNCCl", "product": "OCC[NH2+]CCl", "proton_affinity_kcal_per_mol": 214.3}
{"substituent": "methylthio", "molecule": "CSCNCCl", "product": "CSC[NH2+]CCl", "proton_affinity_kcal_per_mol": 208.6}
{"substituent": "ethynyl", "molecule": "C#CCNCCl", "product": "C#CC[NH2+]CCl", "proton_affinity_kcal_per_mol": 207.4}